Conformers (calculated, gas phase, atoms numbered as in the SMILES, hydrogens last, from a machine-learned potential, ±0.4 kJ/mol):

**CC(=O)OCOC(=O)c1cccc(N)c1**

conformer  shape                                                                                    ΔE (kJ/mol)
1          C1-C2-O4-C5 176°; C2-O4-C5-O6 -80°; O4-C5-O6-C7 -83°; C5-O6-C7-O8 -5°; O6-C7-C9-C10 -2°  0.00
2          C1-C2-O4-C5 178°; C2-O4-C5-O6 -80°; O4-C5-O6-C7 -84°; C5-O6-C7-O8 -3°; O6-C7-C9-C10 -3°  0.03
3          C1-C2-O4-C5 -178°; C2-O4-C5-O6 79°; O4-C5-O6-C7 82°; C5-O6-C7-O8 3°; O6-C7-C9-C10 -176°  0.10
4          C1-C2-O4-C5 -178°; C2-O4-C5-O6 79°; O4-C5-O6-C7 84°; C5-O6-C7-O8 5°; O6-C7-C9-C10 -179°  0.12
5          C1-C2-O4-C5 -179°; C2-O4-C5-O6 82°; O4-C5-O6-C7 176°; C5-O6-C7-O8 -2°; O6-C7-C9-C10 -4°  4.30

**C=C(C)/C=C/OCC(=O)O**

conformer  shape                                                                                       ΔE (kJ/mol)
1          C1-C2-C4-C5 179°; C4-C5-O6-C7 0°; C5-O6-C7-C8 70°; O6-C7-C8-O9 -154°; C7-C8-O10-H20 179°    0.00
2          C1-C2-C4-C5 -180°; C4-C5-O6-C7 0°; C5-O6-C7-C8 180°; O6-C7-C8-O9 180°; C7-C8-O10-H20 0°     0.04
3          C1-C2-C4-C5 179°; C4-C5-O6-C7 0°; C5-O6-C7-C8 75°; O6-C7-C8-O9 11°; C7-C8-O10-H20 -177°     0.32
4          C1-C2-C4-C5 -180°; C4-C5-O6-C7 0°; C5-O6-C7-C8 -180°; O6-C7-C8-O9 0°; C7-C8-O10-H20 180°    2.00
5          C1-C2-C4-C5 -180°; C4-C5-O6-C7 1°; C5-O6-C7-C8 178°; O6-C7-C8-O9 175°; C7-C8-O10-H20 -179°  3.61

**CP(C)[C@@H](O)[C@@H](O)CF**

conformer  shape                                                                                                                        ΔE (kJ/mol)
1          C1-P2-C4-O5 -36°; P2-C4-O5-H17 175°; P2-C4-C6-O7 179°; C4-C6-O7-H19 168°; C4-C6-C8-F9 -171°; hydrogen bond O5-H···O7 2.19 Å  0.00
2          C1-P2-C4-O5 -44°; P2-C4-O5-H17 84°; P2-C4-C6-O7 -71°; C4-C6-O7-H19 -173°; C4-C6-C8-F9 174°; hydrogen bond O5-H···O7 2.23 Å   1.28
3          C1-P2-C4-O5 -42°; P2-C4-O5-H17 -157°; P2-C4-C6-O7 66°; C4-C6-O7-H19 -49°; C4-C6-C8-F9 -42°                                   5.31
4          C1-P2-C4-O5 47°; P2-C4-O5-H17 85°; P2-C4-C6-O7 -64°; C4-C6-O7-H19 56°; C4-C6-C8-F9 55°; hydrogen bond O5-H···O7 2.21 Å       7.34
5          C1-P2-C4-O5 60°; P2-C4-O5-H17 76°; P2-C4-C6-O7 -63°; C4-C6-O7-H19 -158°; C4-C6-C8-F9 62°                                     10.10

**CP(C)[C@@H](O)[C@H](O)CF**

conformer  shape                                                                                                                         ΔE (kJ/mol)
1          C1-P2-C4-O5 -49°; P2-C4-O5-H17 169°; P2-C4-C6-O7 -178°; C4-C6-O7-H19 -177°; C4-C6-C8-F9 174°; hydrogen bond O5-H···O7 2.14 Å  0.00
2          C1-P2-C4-O5 -45°; P2-C4-O5-H17 81°; P2-C4-C6-O7 -74°; C4-C6-O7-H19 -166°; C4-C6-C8-F9 173°; hydrogen bond O5-H···O7 2.23 Å    0.41
3          C1-P2-C4-O5 -46°; P2-C4-O5-H17 162°; P2-C4-C6-O7 -171°; C4-C6-O7-H19 -81°; C4-C6-C8-F9 67°; hydrogen bond O5-H···O7 2.11 Å    1.68
4          C1-P2-C4-O5 71°; P2-C4-O5-H17 72°; P2-C4-C6-O7 -66°; C4-C6-O7-H19 -168°; C4-C6-C8-F9 175°                                     4.89
5          C1-P2-C4-O5 60°; P2-C4-O5-H17 81°; P2-C4-C6-O7 -69°; C4-C6-O7-H19 66°; C4-C6-C8-F9 -170°; hydrogen bond O5-H···O7 2.22 Å      7.82

**CC(=O)Cc1cc([Si](C)(C)C)on1**

conformer  shape                                                ΔE (kJ/mol)
1          C1-C2-C4-C5 79°; C2-C4-C5-C6 68°; C6-C7-Si8-C9 -1°   0.00
2          C1-C2-C4-C5 55°; C2-C4-C5-C6 69°; C6-C7-Si8-C9 -55°  3.82

**CC(=O)Nc1cnc(OC(C)=O)nc1**

conformer  shape                                                                       ΔE (kJ/mol)
1          C1-C2-N4-C5 -178°; C2-N4-C5-C6 -4°; N7-C8-O9-C10 -94°; C8-O9-C10-C11 -180°  0.00
2          C1-C2-N4-C5 3°; C2-N4-C5-C6 -56°; N7-C8-O9-C10 90°; C8-O9-C10-C11 -179°     11.62
3          C1-C2-N4-C5 -176°; C2-N4-C5-C6 -7°; N7-C8-O9-C10 42°; C8-O9-C10-C11 27°     14.79